Geometry of C=C[C@]1(S(=O)(=O)NC2CCCC2)[C@@H](F)O[C@](Cl)(CCO)C[C@]1(C)O, C15H25ClFNO5S (computed, isolated molecules, Å, at the energy minimum)

49
C15H25ClFNO5S
H -2.0340 2.2266 0.5542
C -0.9489 1.0435 -4.0887
H -1.4073 1.6013 -4.9025
H -1.4770 -1.8311 3.7655
N 0.9614 -0.1022 -2.0501
H 2.1996 -0.3286 2.0133
C 1.3097 0.5262 -3.3548
C 0.9394 -0.4711 -4.4474
H 1.3260 -1.4740 -4.2618
C -0.8749 0.0920 3.0888
H -1.6695 1.0396 -3.2716
C -1.5873 -0.0881 1.7582
H -0.7148 2.2712 -0.6192
O 0.4189 -1.5857 5.4932
C -0.9915 1.9629 0.3847
C -0.7647 -0.8092 5.4985
F 1.5114 1.5308 2.0395
H -0.4237 -2.0206 0.1033
H 1.3781 -0.1191 -5.3816
Cl -1.0590 1.8057 3.6637
C 1.5556 -2.4755 0.5942
O 0.4951 -0.2389 3.0132
H 2.3636 0.8043 -3.3759
H 1.4012 -3.5370 0.4629
H -1.0325 -1.1200 -3.8216
C -1.4814 -0.8112 4.1553
O 2.9774 -0.0774 -0.4782
H 1.1576 -1.0988 -2.0630
C 0.5841 -0.1229 0.5780
H -0.9635 -0.6484 -5.5055
C 0.3779 1.6956 -3.6544
S 1.7030 0.5318 -0.7101
C 0.5381 -1.6346 0.4083
H -0.5636 0.2164 5.8164
C -0.8732 0.4483 0.5149
H 0.8134 2.2594 -4.4805
H 0.2803 2.3733 -2.8118
H -1.7207 -1.1615 1.6197
O 1.6320 1.9486 -0.8394
H -2.5178 -0.4993 4.2872
O -1.5843 -0.1515 -0.5620
C -0.5925 -0.4017 -4.5132
H -1.4155 -1.2661 6.2411
H 0.9861 -1.2223 4.8094
C 1.2497 0.1918 1.9312
H -1.0683 0.0138 -1.3626
H 2.5509 -2.1480 0.8554
H -2.5773 0.3598 1.8177
H -0.3674 2.5017 1.0882

Rotational constants (GHz): 0.450, 0.133, 0.128